# Conformers (computed, gas phase, atoms numbered as in the SMILES, hydrogens last, machine-learned potential, ±0.4 kJ/mol)

## COc1cccc2c1[C@@H](CN)[C@@H](CSc1ccccc1CO)[C@@H]2N

conformer: shape, relative energy (kJ/mol)
1: C1-O2-C3-C4 -4°; C8-C9-C10-N11 58°; C9-C10-N11-H34 180°; C9-C12-C13-S14 -65°; C12-C13-S14-C15 -58°, 0.0
2: C1-O2-C3-C4 -2°; C8-C9-C10-N11 56°; C9-C10-N11-H34 177°; C9-C12-C13-S14 -66°; C12-C13-S14-C15 -176°, 5.8
3: C1-O2-C3-C4 -2°; C8-C9-C10-N11 58°; C9-C10-N11-H34 179°; C9-C12-C13-S14 -63°; C12-C13-S14-C15 -66°, 10.0
4: C1-O2-C3-C4 -3°; C8-C9-C10-N11 58°; C9-C10-N11-H34 -178°; C9-C12-C13-S14 175°; C12-C13-S14-C15 61°, 10.6
5: C1-O2-C3-C4 1°; C8-C9-C10-N11 46°; C9-C10-N11-H34 67°; C9-C12-C13-S14 72°; C12-C13-S14-C15 110°, 15.1

## COc1cccc2c1[C@@H](CN)[C@H](CSc1ccccc1CO)[C@@H]2N

1: C1-O2-C3-C4 -7°; C8-C9-C10-N11 -73°; C9-C10-N11-H34 53°; C9-C12-C13-S14 63°; C12-C13-S14-C15 -88°, 0.0
2: C1-O2-C3-C4 1°; C8-C9-C10-N11 -177°; C9-C10-N11-H34 56°; C9-C12-C13-S14 -51°; C12-C13-S14-C15 91°, 2.9
3: C1-O2-C3-C4 -1°; C8-C9-C10-N11 58°; C9-C10-N11-H34 64°; C9-C12-C13-S14 -54°; C12-C13-S14-C15 -143°, 4.5
4: C1-O2-C3-C4 -107°; C8-C9-C10-N11 47°; C9-C10-N11-H34 -63°; C9-C12-C13-S14 148°; C12-C13-S14-C15 60°; hydrogen bond O22-H···N24 1.91 Å, 4.7
5: C1-O2-C3-C4 -2°; C8-C9-C10-N11 -62°; C9-C10-N11-H34 -54°; C9-C12-C13-S14 130°; C12-C13-S14-C15 69°; hydrogen bond O22-H···N24 1.94 Å, 6.3

## C=C(O)/C=C\C(C)=O

1: C1-C2-O3-H11 -179°; C1-C2-C4-C5 -180°; C4-C5-C6-C7 180°; hydrogen bond O3-H···O8 1.65 Å, 0.0
2: C1-C2-O3-H11 -4°; C1-C2-C4-C5 180°; C4-C5-C6-C7 80°, 31.8

## COC(=O)c1cccc(S(=O)(=O)NCC#N)c1

1: C1-O2-C3-O4 0°; O2-C3-C5-C6 177°; C8-C9-S10-O11 32°; C9-S10-N13-C14 -64°; S10-N13-C14-C15 84°, 0.0
2: C1-O2-C3-O4 0°; O2-C3-C5-C6 178°; C8-C9-S10-O11 12°; C9-S10-N13-C14 64°; S10-N13-C14-C15 -84°, 0.3
3: C1-O2-C3-O4 -1°; O2-C3-C5-C6 -2°; C8-C9-S10-O11 144°; C9-S10-N13-C14 64°; S10-N13-C14-C15 -82°, 0.4
4: C1-O2-C3-O4 0°; O2-C3-C5-C6 -180°; C8-C9-S10-O11 -15°; C9-S10-N13-C14 -96°; S10-N13-C14-C15 79°, 7.0
5: C1-O2-C3-O4 0°; O2-C3-C5-C6 -180°; C8-C9-S10-O11 -40°; C9-S10-N13-C14 84°; S10-N13-C14-C15 -173°, 8.2